# Computed electron affinities of radicals (gas phase, 298.15 K, machine-learned potential, ±0.02 eV)

radical: anion, electron affinity (eV)
- [CH2]S(=O)(=O)CC(CF)(OC)OC: [CH2-]S(=O)(=O)CC(CF)(OC)OC, 2.409
- COC([CH]S(C)(=O)=O)(CF)OC: COC([CH-]S(C)(=O)=O)(CF)OC, 2.520
- FC(F)(F)C1=NC(c2ccccc2)=C[N]1: FC(F)(F)c1nc(-c2ccccc2)c[n-]1, 3.314